# Calculated electron affinities of radicals (isolated molecules, 298.15 K, ±0.5 kcal/mol)

{"radical": "CC(C)C(C)(C)C[NH]", "anion": "CC(C)C(C)(C)C[NH-]", "electron_affinity_kcal_per_mol": 20.1}
{"radical": "CC#CCC(=S)OC[S]", "anion": "CC#CCC(=S)OC[S-]", "electron_affinity_kcal_per_mol": 58.1}